Heats of reaction, calculated (gas phase, 298.15 K, ±1.5 to 3 kJ/mol):

reaction: heat of reaction (kJ/mol) | ΔG (kJ/mol)
- FCCl + ClCl = FC(Cl)Cl + Cl: -112.2 | -109.9
- FCCl + O = OCF + Cl: -11.0 | -8.3
- CP[N+](=O)[O-] + ClCl = O=[N+]([O-])PCCl + Cl: -97.5 | -96.0
- CC(OO)c1ccco1 + C = CCOO + Cc1ccco1: 18.8 | 8.1
- CC(OO)c1ccco1 + [H][H] = CC(O)c1ccco1 + O: -316.0 | -325.1
- CC(OO)c1ccco1 = CC(=O)c1ccco1 + O: -266.6 | -312.7
- CC(OO)c1ccco1 + ClCl = OOC(CCl)c1ccco1 + Cl: -108.6 | -107.0
- CC(OO)c1ccco1 + ClCl = CC(OO)c1occc1Cl + Cl: -109.4 | -107.1
- CC(OO)c1ccco1 + O[N+](=O)[O-] = CC(OO)c1ccc([N+](=O)[O-])o1 + O: -105.4 | -99.9
- CC(OO)c1ccco1 + CSC = CC(O)c1ccco1 + CS(C)=O: -188.4 | -186.6
- CC(OO)c1ccco1 + C = CC + OOCc1ccco1: 27.8 | 23.5
- C=CCOC(=O)C(N)N + BrBr = NC(N)C(=O)OCC(Br)CBr: -122.6 | -72.6
- C=CCOC(=O)C(N)N + Cl = CC(Cl)COC(=O)C(N)N: -75.8 | -29.2
- C=CCOC(=O)C(N)N + [H][H] = CCCOC(=O)C(N)N: -132.3 | -95.1
- C=CCOC(=O)C(N)N + O = NC(N)C(=O)OCCCO: -43.2 | 5.0
- C=CCOC(=O)C(N)N + C=CC=C = NC(N)C(=O)OCC1CC=CCC1: -172.4 | -108.4
- C=CCOC(=O)C(N)N + Cl = NC(N)C(=O)OCCCCl: -69.3 | -22.3
- C=CCOC(=O)C(N)N + ClCl = C=CC(Cl)OC(=O)C(N)N + Cl: -121.6 | -118.5
- C=CCOC(=O)C(N)N + C = C=CCOC=O + CC(N)N: 31.2 | 23.6
- COC(=O)C1C2CC21 + C = CC1C2CC12 + COC=O: 39.4 | 31.5
- COC(=O)C1C2CC21 + [H][H] = COC(=O)C1CC1C: -208.7 | -174.4
- COC(=O)C1C2CC21 + O = CO + O=C(O)C1C2CC21: 21.0 | 16.2
- COC(=O)C1C2CC21 + [H][H] = COC(=O)CC1CC1: -189.1 | -155.7
- COC(=O)C1C2CC21 + ClCl = COC(=O)C1C2C(Cl)C12 + Cl: -126.5 | -124.3
- COC(=O)C1C2CC21 + ClCl = COC(=O)C1(Cl)C2CC21 + Cl: -114.5 | -110.4
- CCC1CCC(CC)C1 + C = CC + CCC1CCC(C)C1: 11.0 | 7.4
- CCC1CCC(CC)C1 + ClCl = CCC1CC(Cl)C(CC)C1 + Cl: -136.0 | -130.7
- CCC1CCC(CC)C1 + ClCl = CCC1CCC(C(C)Cl)C1 + Cl: -136.4 | -130.7
- CC=CCP(C)(C)=O + O = CCC(O)CP(C)(C)=O: -55.3 | -3.8
- CC=CCP(C)(C)=O + [H][H] = CCCCP(C)(C)=O: -113.2 | -76.8
- CC=CCP(C)(C)=O + O = CC(O)CCP(C)(C)=O: -51.2 | 3.7
- CC=CCP(C)(C)=O + C=CC=C = CC1CC=CCC1CP(C)(C)=O: -156.6 | -90.8
- CC=CCP(C)(C)=O + Br = CCC(Br)CP(C)(C)=O: -65.2 | -16.7
- CC=CCP(C)(C)=O + ClCl = CP(C)(=O)CC=CCCl + Cl: -116.2 | -112.6
- CC=CCP(C)(C)=O + Cl = CCC(Cl)CP(C)(C)=O: -59.2 | -11.5
- CC=CCP(C)(C)=O + Cl = CC(Cl)CCP(C)(C)=O: -65.1 | -16.6
- CSCOC(=O)C(C)N + C = CCN + CSCOC(C)=O: 22.6 | 11.7
- CSCOC(=O)C(C)N + C = CC(C)N + CSCOC=O: 41.6 | 33.4
- CSCOC(=O)C(C)N + ClCl = CSCOC(=O)C(N)CCl + Cl: -114.2 | -111.0
- CSCOC(=O)C(C)N + OO = CC(N)C(=O)OCS(C)=O + O: -203.7 | -196.9
- CSCOC(=O)C(C)N + ClCl = CSC(Cl)OC(=O)C(C)N + Cl: -115.9 | -113.0
- CSCOC(=O)C(C)N + O = CC(N)C(=O)O + CSCO: 10.2 | 3.8
- OCc1ccsc1 + ClCl = OC(Cl)c1ccsc1 + Cl: -136.9 | -132.6
- OCc1ccsc1 + ClCl = OCc1csc(Cl)c1 + Cl: -105.8 | -104.0
- OCc1ccsc1 + O[N+](=O)[O-] = O=[N+]([O-])c1cc(CO)cs1 + O: -108.8 | -103.1
- OCc1ccsc1 + ClCl = OCc1cscc1Cl + Cl: -118.0 | -114.5
- OCc1ccsc1 + O[N+](=O)[O-] = O=[N+]([O-])c1cscc1CO + O: -124.1 | -114.5
- OCc1ccsc1 + C = CO + Cc1ccsc1: 19.7 | 11.4
- OCc1ccsc1 = O=Cc1ccsc1 + [H][H]: 58.0 | 23.9
- CSc1cc(F)no1 + ClCl = Fc1cc(SCCl)on1 + Cl: -105.4 | -102.6
- CSc1cc(F)no1 + O[N+](=O)[O-] = CSc1onc(F)c1[N+](=O)[O-] + O: -94.7 | -87.7
- CSc1cc(F)no1 + OO = CS(=O)c1cc(F)no1 + O: -189.7 | -184.0
- CSc1cc(F)no1 + ClCl = CSc1onc(F)c1Cl + Cl: -97.3 | -95.7
- C=CNC(Cl)C=C + [H][H] = C=CC(Cl)NCC: -110.2 | -75.8
- C=CNC(Cl)C=C + BrBr = C=CC(Cl)NC(Br)CBr: -109.5 | -62.5
- C=CNC(Cl)C=C + C=CC=C = C=CC(Cl)NC1CC=CCC1: -156.7 | -94.8
- C=CNC(Cl)C=C + O = C=CC(Cl)NCCO: -26.7 | 18.9
- C=CNC(Cl)C=C + Br = C=CNC(Cl)C(C)Br: -82.0 | -37.7
- C=CNC(Cl)C=C + [H][H] = C=CNC(Cl)CC: -128.8 | -94.9
- C=CNC(Cl)C=C + C=CC=C = C=CNC(Cl)C1CC=CCC1: -171.9 | -112.1
- C=CNC(Cl)C=C + BrBr = C=CNC(Cl)C(Br)CBr: -124.1 | -77.3
- CC(=O)C1=NNCC1 + [H][H] = CC(=O)C1CCNN1: -40.6 | -3.2
- CC(=O)C1=NNCC1 + ClCl = CC(=O)C1=NNCC1Cl + Cl: -117.5 | -114.9
- CC(=O)C1=NNCC1 + NO = CC(=NO)C1=NNCC1 + O: -51.0 | -42.8
- CC(=O)C1=NNCC1 + ClCl = CC(=O)C1=NNC(Cl)C1 + Cl: -139.4 | -136.9
- CC(=O)C1=NNCC1 + C = CC + O=CC1=NNCC1: 40.9 | 40.0
- CC(=O)C1=NNCC1 + CN = CN=C(C)C1=NNCC1 + O: -8.9 | -3.0
- CC(=O)C1=NNCC1 + [H][H] = CC(O)C1=NNCC1: -47.7 | -9.3
- CC(=O)C1=NNCC1 + C#N = CC(O)(C#N)C1=NNCC1: -32.7 | 16.5